Calculated conformers (isolated molecules, atoms numbered as in the SMILES, hydrogens last, machine-learned potential, ±0.004 eV):

C[S@](=O)COCBr

conformer,shape,relative energy (eV)
1,C1-S2-C4-O5 59°; S2-C4-O5-C6 87°; C4-O5-C6-Br7 76°,0.000
2,C1-S2-C4-O5 177°; S2-C4-O5-C6 -87°; C4-O5-C6-Br7 -75°,0.031
3,C1-S2-C4-O5 -69°; S2-C4-O5-C6 -84°; C4-O5-C6-Br7 -74°,0.072
4,C1-S2-C4-O5 -69°; S2-C4-O5-C6 172°; C4-O5-C6-Br7 -73°,0.095
5,C1-S2-C4-O5 -62°; S2-C4-O5-C6 -170°; C4-O5-C6-Br7 72°,0.114

N#C[C@@H]1CC[C@@H](c2ccco2)CC1

conformer,shape,relative energy (eV)
1,C5-C6-C7-C8 -118°; C2 on C3 equatorial; C7 on C6 equatorial,0.000
2,C5-C6-C7-C8 62°; C2 on C3 equatorial; C7 on C6 equatorial,0.052
3,C5-C6-C7-C8 -120°,0.253
4,C5-C6-C7-C8 -121°,0.256
5,C5-C6-C7-C8 -107°,0.302

Cc1ccc2cc(C(N)=O)oc2c1

conformer,shape,relative energy (eV)
1,C6-C7-C8-N9 -180°; C7-C8-N9-H20 -179°,0.000
2,C6-C7-C8-N9 -15°; C7-C8-N9-H20 -173°,0.160

COCC[C@H](O)CC1CC1

conformer,shape,relative energy (eV)
1,C1-O2-C3-C4 -179°; O2-C3-C4-C5 60°; C3-C4-C5-O6 -71°; C4-C5-O6-H19 43°; C4-C5-C7-C8 -68°; hydrogen bond O6-H···O2 1.95 Å,0.000
2,C1-O2-C3-C4 77°; O2-C3-C4-C5 60°; C3-C4-C5-O6 -66°; C4-C5-O6-H19 48°; C4-C5-C7-C8 -178°; hydrogen bond O6-H···O2 1.98 Å,0.030
3,C1-O2-C3-C4 179°; O2-C3-C4-C5 -58°; C3-C4-C5-O6 68°; C4-C5-O6-H19 -42°; C4-C5-C7-C8 -65°; hydrogen bond O6-H···O2 1.94 Å,0.048
4,C1-O2-C3-C4 -180°; O2-C3-C4-C5 -57°; C3-C4-C5-O6 73°; C4-C5-O6-H19 -46°; C4-C5-C7-C8 -167°; hydrogen bond O6-H···O2 1.98 Å,0.070
5,C1-O2-C3-C4 177°; O2-C3-C4-C5 -66°; C3-C4-C5-O6 -64°; C4-C5-O6-H19 176°; C4-C5-C7-C8 -67°,0.090

CCC(O)(O)CS(C)(=O)=O

conformer,shape,relative energy (eV)
1,C1-C2-C3-O4 59°; C2-C3-O4-H16 168°; C2-C3-O5-H17 70°; C2-C3-C6-S7 -178°; C3-C6-S7-C8 -79°; hydrogen bond O4-H···O10 1.89 Å,0.000
2,C1-C2-C3-O4 179°; C2-C3-O4-H16 68°; C2-C3-O5-H17 169°; C2-C3-C6-S7 -180°; C3-C6-S7-C8 -78°; hydrogen bond O5-H···O10 1.89 Å,0.002
3,C1-C2-C3-O4 -178°; C2-C3-O4-H16 -168°; C2-C3-O5-H17 -70°; C2-C3-C6-S7 177°; C3-C6-S7-C8 79°; hydrogen bond O4-H···O10 1.89 Å,0.011
4,C1-C2-C3-O4 -61°; C2-C3-O4-H16 -164°; C2-C3-O5-H17 164°; C2-C3-C6-S7 180°; C3-C6-S7-C8 179°; hydrogen bond O4-H···O10 2.06 Å; hydrogen bond O5-H···O9 2.05 Å,0.143

C=C(/C=C\C(C)(C)C)c1ccc(F)cc1

conformer,shape,relative energy (eV)
1,C1-C2-C3-C4 -66°; C3-C4-C5-C6 -139°; C1-C2-C9-C10 153°,0.000
2,C1-C2-C3-C4 113°; C3-C4-C5-C6 -21°; C1-C2-C9-C10 152°,0.016
3,C1-C2-C3-C4 -104°; C3-C4-C5-C6 -114°; C1-C2-C9-C10 -158°,0.021
4,C1-C2-C3-C4 87°; C3-C4-C5-C6 152°; C1-C2-C9-C10 158°,0.024
5,C1-C2-C3-C4 -101°; C3-C4-C5-C6 -2°; C1-C2-C9-C10 22°,0.024